**Calculated electron affinities of radicals (isolated molecules, 298.15 K, from a machine-learned potential, ±0.5 kcal/mol)**

radical: anion | electron affinity (kcal/mol)
[CH2]C(=O)OC=CC(=O)OC: [CH2-]C(=O)OC=CC(=O)OC | 59.7